# Bonds broken and formed, computed (isolated molecules, 298.15 K, bond dissociation enthalpies in kJ/mol, from a machine-learned potential, ±2 kJ/mol)

C=CCC(=O)NC[N+](=O)[O-] + O -> C=CCO + O=CNC[N+](=O)[O-]; broken C-C in C=CCC(=O)NC[N+](=O)[O-] 320, O-H in O 496; formed C-O in C=CCO 331, C-H in O=CNC[N+](=O)[O-] 402; ΔH 816 - 733 = 83 kJ/mol

Clc1ccnnn1 + ClCl -> Cl + Clc1cnnnc1Cl; broken H-C in Clc1ccnnn1 472, Cl-Cl in ClCl 242; formed H-Cl in Cl 431, C-Cl in Clc1cnnnc1Cl 392; ΔH 714 - 823 = -109 kJ/mol